Isomers (computed, gas phase, 298.15 K)

**C13H12O3 (±1.1 kJ/mol)**

| isomer | ΔH relative to the lowest isomer listed (kJ/mol) |
| --- | --- |
| CC#C/C(O)=C/C(=O)COc1ccccc1 | 0 |
| CC#C/C(O)=C\C(=O)COc1ccccc1 | 38 |

**C11H13F3N2 (±1.1 kJ/mol)**

| isomer | ΔH relative to the lowest isomer listed (kJ/mol) |
| --- | --- |
| CN(C)/C=N/Cc1ccc(C(F)(F)F)cc1 | 0 |
| CN(C)/C=N\Cc1ccc(C(F)(F)F)cc1 | 34 |

**C8H12O (±0.8 kJ/mol)**

| isomer | ΔH relative to the lowest isomer listed (kJ/mol) |
| --- | --- |
| C#CCC/C=C\CCO | 0 |
| C#CCC/C=C/CCO | 1 |

**C10H12Br2O (±2 kJ/mol)**

| isomer | ΔH relative to the lowest isomer listed (kJ/mol) |
| --- | --- |
| COc1ccc([C@@H](Br)CCBr)cc1 | 0 |
| COc1ccc(CCC(Br)Br)cc1 | 16 |

**C11H12O3 (±3 kJ/mol)**

| isomer | ΔH relative to the lowest isomer listed (kJ/mol) |
| --- | --- |
| C=C(CO/C=C\c1ccco1)C(C)=O | 0 |
| C=C(O)CO/C=C\Oc1ccccc1 | 1 |
| C=C(CO/C=C\c1ccco1)[C@@H]1CO1 | 126 |

**C9H17N3O4S (±1.1 kJ/mol)**

| isomer | ΔH relative to the lowest isomer listed (kJ/mol) |
| --- | --- |
| NC(=O)[C@@H]1CO[C@@H](S(N)(=O)=O)[C@@H]2CCCN[C@H]21 | 0 |
| NC(=O)[C@@H]1CO[C@@H](S(N)(=O)=O)[C@H]2CCCN[C@H]21 | 8 |
| NC(=O)[C@@H]1CO[C@@H](S(N)(=O)=O)[C@@H]2CCCN[C@@H]21 | 9 |
| NC(=O)[C@@H]1CO[C@H](S(N)(=O)=O)[C@@H]2CCCN[C@@H]21 | 30 |

**C10H13NS (±2 kJ/mol)**

| isomer | ΔH relative to the lowest isomer listed (kJ/mol) |
| --- | --- |
| c1cnc2c(c1)CCCCCS2 | 0 |
| CSc1cccc2c1CNCC2 | 0 |

**C8H11N3O (±0.9 kJ/mol)**

| isomer | ΔH relative to the lowest isomer listed (kJ/mol) |
| --- | --- |
| C(=N\c1cc[nH]c1)/N1CCCO1 | 0 |
| C(=N/c1cc[nH]c1)/N1CCCO1 | 10 |